Conformers (calculated, isolated molecules, atoms numbered as in the SMILES, hydrogens last, machine-learned potential, ±0.4 kJ/mol):

C=CCC(=O)c1cccc(Cc2ccccc2)c1

conformer: shape | energy above the lowest (kJ/mol)
- 1: C1-C2-C3-C4 128°; C2-C3-C4-O5 2°; C3-C4-C6-C7 179°; C9-C10-C11-C12 124°; C10-C11-C12-C13 117° | 0.0
- 2: C1-C2-C3-C4 -127°; C2-C3-C4-O5 -4°; C3-C4-C6-C7 4°; C9-C10-C11-C12 -60°; C10-C11-C12-C13 -66° | 0.3
- 3: C1-C2-C3-C4 129°; C2-C3-C4-O5 2°; C3-C4-C6-C7 0°; C9-C10-C11-C12 61°; C10-C11-C12-C13 -129° | 0.4
- 4: C1-C2-C3-C4 127°; C2-C3-C4-O5 6°; C3-C4-C6-C7 -7°; C9-C10-C11-C12 -45°; C10-C11-C12-C13 -68° | 0.5
- 5: C1-C2-C3-C4 -128°; C2-C3-C4-O5 -2°; C3-C4-C6-C7 3°; C9-C10-C11-C12 70°; C10-C11-C12-C13 68° | 0.5

C=CCC(=O)c1cccc(Cl)c1

- 1: C1-C2-C3-C4 127°; C2-C3-C4-O5 4°; C3-C4-C6-C7 177° | 0.0
- 2: C1-C2-C3-C4 127°; C2-C3-C4-O5 4°; C3-C4-C6-C7 -2° | 0.3
- 3: C1-C2-C3-C4 126°; C2-C3-C4-O5 98°; C3-C4-C6-C7 -180° | 0.5
- 4: C1-C2-C3-C4 126°; C2-C3-C4-O5 95°; C3-C4-C6-C7 6° | 1.1

C=CCC(=O)c1cccc(NC(C)=O)c1

- 1: C1-C2-C3-C4 128°; C2-C3-C4-O5 4°; C3-C4-C6-C7 -2°; C9-C10-N11-C12 3°; C10-N11-C12-C13 176° | 0.0
- 2: C1-C2-C3-C4 -128°; C2-C3-C4-O5 -3°; C3-C4-C6-C7 -178°; C9-C10-N11-C12 178°; C10-N11-C12-C13 -176° | 1.0
- 3: C1-C2-C3-C4 126°; C2-C3-C4-O5 94°; C3-C4-C6-C7 4°; C9-C10-N11-C12 -1°; C10-N11-C12-C13 178° | 1.2
- 4: C1-C2-C3-C4 125°; C2-C3-C4-O5 94°; C3-C4-C6-C7 4°; C9-C10-N11-C12 -5°; C10-N11-C12-C13 -176° | 1.2
- 5: C1-C2-C3-C4 -8°; C2-C3-C4-O5 101°; C3-C4-C6-C7 4°; C9-C10-N11-C12 0°; C10-N11-C12-C13 180° | 3.0

C=CCC(=O)c1ccccc1

- 1: C1-C2-C3-C4 128°; C2-C3-C4-O5 4°; C3-C4-C6-C7 178° | 0.0
- 2: C1-C2-C3-C4 126°; C2-C3-C4-O5 94°; C3-C4-C6-C7 5° | 1.0
- 3: C1-C2-C3-C4 -113°; C2-C3-C4-O5 106°; C3-C4-C6-C7 171° | 1.9
- 4: C1-C2-C3-C4 -9°; C2-C3-C4-O5 101°; C3-C4-C6-C7 -172° | 2.9
- 5: C1-C2-C3-C4 -11°; C2-C3-C4-O5 -3°; C3-C4-C6-C7 -179° | 11.3